Reaction energies (calculated, isolated molecules, 298.15 K, ±3 kJ/mol):

reaction: reaction enthalpy (kJ/mol) | ΔG (kJ/mol)
C=CC(=O)CS(C)(=O)=O + methanol (CO) -> C=CC(O)(CS(C)(=O)=O)OC: -50 | 7
C=CC(=O)CS(C)(=O)=O + hydrogen bromide (Br) -> CC(Br)C(=O)CS(C)(=O)=O: -75 | -30